Computed isomers of C13H26O (isolated molecules, 298.15 K, machine-learned potential, ±0.2 kcal/mol)

| isomer | ΔH relative to the lowest isomer listed (kcal/mol) |
| --- | --- |
| CC(C)(C)[C@@H]1CCO[C@@H](C(C)(C)C)C1 | 4.6 |
| CC(C)(C)[C@@H]1CCO[C@H](C(C)(C)C)C1 | 0.0 |